Calculated conformers (isolated molecules, atoms numbered as in the SMILES, hydrogens last, ±0.1 kcal/mol):

**NN[C@H]1CCC[C@H](NCc2cccnc2)C1**

conformer: shape | ΔE (kcal/mol)
1: H17-N1-N2-C3 -29°; N1-N2-C3-C4 168°; C6-C7-N8-C9 78°; C7-N8-C9-C10 61°; N8-C9-C10-C11 -97°; N2 on C3 axial; N8 on C7 equatorial | 0.00
2: H17-N1-N2-C3 85°; N1-N2-C3-C4 72°; C6-C7-N8-C9 174°; C7-N8-C9-C10 -48°; N8-C9-C10-C11 -63°; N2 on C3 axial; N8 on C7 equatorial | 0.23
3: H17-N1-N2-C3 -150°; N1-N2-C3-C4 178°; C6-C7-N8-C9 175°; C7-N8-C9-C10 -55°; N8-C9-C10-C11 -69°; N2 on C3 equatorial; N8 on C7 axial | 0.91
4: H17-N1-N2-C3 -151°; N1-N2-C3-C4 177°; C6-C7-N8-C9 73°; C7-N8-C9-C10 59°; N8-C9-C10-C11 -99°; N2 on C3 equatorial; N8 on C7 axial | 1.23
5: H17-N1-N2-C3 -155°; N1-N2-C3-C4 72°; C6-C7-N8-C9 71°; C7-N8-C9-C10 58°; N8-C9-C10-C11 75°; N2 on C3 equatorial; N8 on C7 axial | 1.24

**NN[C@H]1CCC[C@@H](NCc2cccnc2)C1**

1: H17-N1-N2-C3 -87°; N1-N2-C3-C4 72°; C6-C7-N8-C9 -174°; C7-N8-C9-C10 177°; N8-C9-C10-C11 -53°; N2 on C3 equatorial; N8 on C7 equatorial | 0.00
2: H17-N1-N2-C3 89°; N1-N2-C3-C4 71°; C6-C7-N8-C9 -167°; C7-N8-C9-C10 59°; N8-C9-C10-C11 -97°; N2 on C3 equatorial; N8 on C7 equatorial | 0.84
3: H17-N1-N2-C3 -86°; N1-N2-C3-C4 175°; C6-C7-N8-C9 -166°; C7-N8-C9-C10 171°; N8-C9-C10-C11 -114°; N2 on C3 equatorial; N8 on C7 equatorial | 1.26
4: H17-N1-N2-C3 91°; N1-N2-C3-C4 -57°; C6-C7-N8-C9 -173°; C7-N8-C9-C10 177°; N8-C9-C10-C11 -48°; N2 on C3 equatorial; N8 on C7 equatorial | 1.28
5: H17-N1-N2-C3 30°; N1-N2-C3-C4 72°; C6-C7-N8-C9 -93°; C7-N8-C9-C10 58°; N8-C9-C10-C11 76°; N2 on C3 equatorial; N8 on C7 equatorial | 1.40

**CSN1CCO[C@H](C#N)C1**

1: C1-S2-N3-C4 -67°; S2 on N3 equatorial; C8 on C7 axial | 0.00
2: C1-S2-N3-C4 119°; S2 on N3 equatorial; C8 on C7 axial | 0.36
3: C1-S2-N3-C4 -117°; S2 on N3 equatorial; C8 on C7 equatorial | 1.30
4: C1-S2-N3-C4 123°; S2 on N3 axial; C8 on C7 equatorial | 1.98

**Cc1nnnc2c1C[C@H](Br)N[C@H]2[C@H](O)C1CCCCC1**

1: N11-C12-C13-O14 -54°; C12-C13-O14-H30 176°; C12-C13-C15-C16 53°; C13 on C15 equatorial | 0.00
2: N11-C12-C13-O14 44°; C12-C13-O14-H30 -34°; C12-C13-C15-C16 -72°; C13 on C15 equatorial; hydrogen bond O14-H···N11 2.10 Å | 0.32
3: N11-C12-C13-O14 -38°; C12-C13-O14-H30 -176°; C12-C13-C15-C16 65°; C13 on C15 equatorial | 0.68
4: N11-C12-C13-O14 4°; C12-C13-O14-H30 54°; C12-C13-C15-C16 -66°; C13 on C15 equatorial | 1.96
5: N11-C12-C13-O14 -156°; C12-C13-O14-H30 -58°; C12-C13-C15-C16 -54°; hydrogen bond O14-H···N5 2.12 Å | 4.24